# Enthalpies of isomers (computed, gas phase, 298.15 K)

## C8H12O2 (±0.5 kcal/mol)

isomer	ΔH relative to the lowest isomer listed (kcal/mol)
CC(C)(C)C1=C[C@@H]1C(=O)O	0.0
CC(=O)C1=C[C@@H](CCO)C1	3.7
CC(C)(C)[C@@H]1C=C1C(=O)O	7.5
COC[C@@H]1C=C1CC(C)=O	37.7

## C13H15ClO (±0.2 kcal/mol)

isomer	ΔH relative to the lowest isomer listed (kcal/mol)
CC(=O)C[C@@H]1CC[C@@H]1c1ccc(Cl)cc1	0.0
CC(=O)C[C@@H]1CC[C@H]1c1ccc(Cl)cc1	0.0

## C10H14O2 (±0.5 kcal/mol)

isomer	ΔH relative to the lowest isomer listed (kcal/mol)
C=CC/C=C/[C@@H]1C[C@H]1C(=O)OC	0.0
C=C(C)C(=C)CO/C=C/[C@@H]1CO1	35.1

## C9H10Cl2 (±0.5 kcal/mol)

isomer	ΔH relative to the lowest isomer listed (kcal/mol)
CC[C@@H](Cl)c1ccc(Cl)cc1	0.0
ClCC[C@@H](Cl)c1ccccc1	0.4
ClCCCc1ccc(Cl)cc1	0.5

## C10H13ClSi (±0.5 kcal/mol)

isomer	ΔH relative to the lowest isomer listed (kcal/mol)
C=C(C)[SiH2]Cc1ccc(Cl)cc1	0.0
C=CC[SiH2]Cc1ccc(Cl)cc1	0.1
C=CCC[SiH2]c1ccc(Cl)cc1	4.3
Clc1ccc([SiH2]CC2CC2)cc1	10.1

## C8H8N2O4 (±0.2 kcal/mol)

isomer	ΔH relative to the lowest isomer listed (kcal/mol)
O=[N+]([O-])C/C(=N/O)Oc1ccccc1	0.0
O=[N+]([O-])C/C(=N\O)Oc1ccccc1	0.4